Bond strengths, computed (isolated molecules, 298.15 K, ±2 kJ/mol)

C#CCCC(=O)C(O)c1ccc(C#N)cc1

{"bond": "C-C", "radicals_formed": "[C]#C + [CH2]CC(=O)C(O)c1ccc(C#N)cc1", "bond_dissociation_enthalpy_kj_per_mol": 523.1}
{"bond": "C-C", "radicals_formed": "C#C[CH2] + [CH2]C(=O)C(O)c1ccc(C#N)cc1", "bond_dissociation_enthalpy_kj_per_mol": 305.7}
{"bond": "C-C", "radicals_formed": "C#CC[CH2] + N#Cc1ccc(C(O)[C]=O)cc1", "bond_dissociation_enthalpy_kj_per_mol": 371.3}
{"bond": "C-C", "radicals_formed": "C#CCC[C]=O + N#Cc1ccc([CH]O)cc1", "bond_dissociation_enthalpy_kj_per_mol": 285.9}
{"bond": "C-O", "radicals_formed": "C#CCCC(=O)[CH]c1ccc(C#N)cc1 + [OH] (hydroxyl radical)", "bond_dissociation_enthalpy_kj_per_mol": 336.0}
{"bond": "C-C", "radicals_formed": "C#CCCC(=O)[CH]O + N#Cc1cc[c]cc1", "bond_dissociation_enthalpy_kj_per_mol": 354.9}
{"bond": "C-C", "radicals_formed": "C#CCCC(=O)C(O)c1cc[c]cc1 + [C]#N", "bond_dissociation_enthalpy_kj_per_mol": 558.8}
{"bond": "C-H", "radicals_formed": "[C]#CCCC(=O)C(O)c1ccc(C#N)cc1 + [H] (hydrogen atom)", "bond_dissociation_enthalpy_kj_per_mol": 558.6}
{"bond": "C-H", "radicals_formed": "C#C[CH]CC(=O)C(O)c1ccc(C#N)cc1 + [H] (hydrogen atom)", "bond_dissociation_enthalpy_kj_per_mol": 373.3}
{"bond": "C-H", "radicals_formed": "C#CC[CH]C(=O)C(O)c1ccc(C#N)cc1 + [H] (hydrogen atom)", "bond_dissociation_enthalpy_kj_per_mol": 388.3}
{"bond": "C-H", "radicals_formed": "C#CCCC(=O)[C](O)c1ccc(C#N)cc1 + [H] (hydrogen atom)", "bond_dissociation_enthalpy_kj_per_mol": 315.2}
{"bond": "O-H", "radicals_formed": "C#CCCC(=O)C([O])c1ccc(C#N)cc1 + [H] (hydrogen atom)", "bond_dissociation_enthalpy_kj_per_mol": 447.9}
{"bond": "C-H", "radicals_formed": "C#CCCC(=O)C(O)c1[c]cc(C#N)cc1 + [H] (hydrogen atom)", "bond_dissociation_enthalpy_kj_per_mol": 472.1}
{"bond": "C-H", "radicals_formed": "C#CCCC(=O)C(O)c1c[c]c(C#N)cc1 + [H] (hydrogen atom)", "bond_dissociation_enthalpy_kj_per_mol": 479.5}

OB(O)C1CCN1

{"bond": "B-O", "radicals_formed": "[OH] (hydroxyl radical) + O[B]C1CCN1", "bond_dissociation_enthalpy_kj_per_mol": 639.0}
{"bond": "C-B", "radicals_formed": "O[B]O + [CH]1CCN1", "bond_dissociation_enthalpy_kj_per_mol": 418.7}
{"bond": "O-H", "radicals_formed": "[O]B(O)C1CCN1 + [H] (hydrogen atom)", "bond_dissociation_enthalpy_kj_per_mol": 456.9}
{"bond": "C-H", "radicals_formed": "OB(O)[C]1CCN1 + [H] (hydrogen atom)", "bond_dissociation_enthalpy_kj_per_mol": 354.4}
{"bond": "C-H", "radicals_formed": "OB(O)C1[CH]CN1 + [H] (hydrogen atom)", "bond_dissociation_enthalpy_kj_per_mol": 418.1}
{"bond": "C-H", "radicals_formed": "OB(O)C1C[CH]N1 + [H] (hydrogen atom)", "bond_dissociation_enthalpy_kj_per_mol": 395.6}
{"bond": "N-H", "radicals_formed": "OB(O)C1CC[N]1 + [H] (hydrogen atom)", "bond_dissociation_enthalpy_kj_per_mol": 392.1}

CC(C)(C)c1cnc(-c2ccccc2)cn1

{"bond": "C-C", "radicals_formed": "[CH3] (methyl radical) + C[C](C)c1cnc(-c2ccccc2)cn1", "bond_dissociation_enthalpy_kj_per_mol": 312.8}
{"bond": "C-C", "radicals_formed": "C[C](C)C (tert-butyl radical) + [c]1cnc(-c2ccccc2)cn1", "bond_dissociation_enthalpy_kj_per_mol": 406.2}
{"bond": "C-C", "radicals_formed": "CC(C)(C)c1cn[c]cn1 + [c]1ccccc1 (phenyl radical)", "bond_dissociation_enthalpy_kj_per_mol": 479.2}
{"bond": "C-H", "radicals_formed": "[CH2]C(C)(C)c1cnc(-c2ccccc2)cn1 + [H] (hydrogen atom)", "bond_dissociation_enthalpy_kj_per_mol": 428.1}
{"bond": "C-H", "radicals_formed": "CC(C)(C)c1[c]nc(-c2ccccc2)cn1 + [H] (hydrogen atom)", "bond_dissociation_enthalpy_kj_per_mol": 442.3}
{"bond": "C-H", "radicals_formed": "CC(C)(C)c1cnc(-c2[c]cccc2)cn1 + [H] (hydrogen atom)", "bond_dissociation_enthalpy_kj_per_mol": 477.5}
{"bond": "C-H", "radicals_formed": "CC(C)(C)c1cnc(-c2c[c]ccc2)cn1 + [H] (hydrogen atom)", "bond_dissociation_enthalpy_kj_per_mol": 471.1}
{"bond": "C-H", "radicals_formed": "CC(C)(C)c1cnc(-c2cc[c]cc2)cn1 + [H] (hydrogen atom)", "bond_dissociation_enthalpy_kj_per_mol": 472.3}
{"bond": "C-H", "radicals_formed": "CC(C)(C)c1cnc(-c2ccccc2)[c]n1 + [H] (hydrogen atom)", "bond_dissociation_enthalpy_kj_per_mol": 437.7}

c1ccc(Cc2cc(-c3ccccc3)[nH]n2)cc1

{"bond": "C-C", "radicals_formed": "[c]1ccccc1 (phenyl radical) + [CH2]c1cc(-c2ccccc2)[nH]n1", "bond_dissociation_enthalpy_kj_per_mol": 389.2}
{"bond": "C-C", "radicals_formed": "[CH2]c1ccccc1 (benzyl radical) + [c]1cc(-c2ccccc2)[nH]n1", "bond_dissociation_enthalpy_kj_per_mol": 405.6}
{"bond": "C-C", "radicals_formed": "[c]1cc(Cc2ccccc2)n[nH]1 + [c]1ccccc1 (phenyl radical)", "bond_dissociation_enthalpy_kj_per_mol": 525.0}
{"bond": "C-H", "radicals_formed": "[c]1ccc(Cc2cc(-c3ccccc3)[nH]n2)cc1 + [H] (hydrogen atom)", "bond_dissociation_enthalpy_kj_per_mol": 472.0}
{"bond": "C-H", "radicals_formed": "[c]1cccc(Cc2cc(-c3ccccc3)[nH]n2)c1 + [H] (hydrogen atom)", "bond_dissociation_enthalpy_kj_per_mol": 470.5}
{"bond": "C-H", "radicals_formed": "[c]1ccccc1Cc1cc(-c2ccccc2)[nH]n1 + [H] (hydrogen atom)", "bond_dissociation_enthalpy_kj_per_mol": 470.8}
{"bond": "C-H", "radicals_formed": "[CH](c1ccccc1)c1cc(-c2ccccc2)[nH]n1 + [H] (hydrogen atom)", "bond_dissociation_enthalpy_kj_per_mol": 343.1}
{"bond": "C-H", "radicals_formed": "[c]1c(Cc2ccccc2)n[nH]c1-c1ccccc1 + [H] (hydrogen atom)", "bond_dissociation_enthalpy_kj_per_mol": 503.7}
{"bond": "C-H", "radicals_formed": "[c]1ccccc1-c1cc(Cc2ccccc2)n[nH]1 + [H] (hydrogen atom)", "bond_dissociation_enthalpy_kj_per_mol": 468.0}
{"bond": "C-H", "radicals_formed": "[c]1cccc(-c2cc(Cc3ccccc3)n[nH]2)c1 + [H] (hydrogen atom)", "bond_dissociation_enthalpy_kj_per_mol": 471.9}
{"bond": "C-H", "radicals_formed": "[c]1ccc(-c2cc(Cc3ccccc3)n[nH]2)cc1 + [H] (hydrogen atom)", "bond_dissociation_enthalpy_kj_per_mol": 473.1}
{"bond": "N-H", "radicals_formed": "C1=C(c2ccccc2)[N]N=C1Cc1ccccc1 + [H] (hydrogen atom)", "bond_dissociation_enthalpy_kj_per_mol": 414.7}

OCc1cocn1

{"bond": "C-O", "radicals_formed": "[OH] (hydroxyl radical) + [CH2]c1cocn1", "bond_dissociation_enthalpy_kj_per_mol": 346.5}
{"bond": "C-C", "radicals_formed": "[CH2]O + [c]1cocn1", "bond_dissociation_enthalpy_kj_per_mol": 449.2}
{"bond": "O-H", "radicals_formed": "[O]Cc1cocn1 + [H] (hydrogen atom)", "bond_dissociation_enthalpy_kj_per_mol": 442.9}
{"bond": "C-H", "radicals_formed": "O[CH]c1cocn1 + [H] (hydrogen atom)", "bond_dissociation_enthalpy_kj_per_mol": 348.2}
{"bond": "C-H", "radicals_formed": "OCc1[c]ocn1 + [H] (hydrogen atom)", "bond_dissociation_enthalpy_kj_per_mol": 509.8}
{"bond": "C-H", "radicals_formed": "OCc1co[c]n1 + [H] (hydrogen atom)", "bond_dissociation_enthalpy_kj_per_mol": 497.8}

NNc1n[nH]nc1N

{"bond": "N-N", "radicals_formed": "[NH2] (amino radical) + [NH]c1n[nH]nc1N", "bond_dissociation_enthalpy_kj_per_mol": 204.5}
{"bond": "C-N", "radicals_formed": "[NH]N + Nc1[c]n[nH]n1", "bond_dissociation_enthalpy_kj_per_mol": 381.2}
{"bond": "C-N", "radicals_formed": "NNc1[c]n[nH]n1 + [NH2] (amino radical)", "bond_dissociation_enthalpy_kj_per_mol": 465.9}
{"bond": "N-H", "radicals_formed": "[NH]Nc1n[nH]nc1N + [H] (hydrogen atom)", "bond_dissociation_enthalpy_kj_per_mol": 334.7}
{"bond": "N-H", "radicals_formed": "N[N]c1n[nH]nc1N + [H] (hydrogen atom)", "bond_dissociation_enthalpy_kj_per_mol": 300.9}
{"bond": "N-H", "radicals_formed": "NNC1=N[N]N=C1N + [H] (hydrogen atom)", "bond_dissociation_enthalpy_kj_per_mol": 361.2}
{"bond": "N-H", "radicals_formed": "[NH]c1n[nH]nc1NN + [H] (hydrogen atom)", "bond_dissociation_enthalpy_kj_per_mol": 359.2}